**Effects of one substituent, computed (isolated molecules, 298.15 K, ±0.02 eV)**

**Bond dissociation enthalpy**

substituent: molecule | product | bond dissociation enthalpy (eV)
4-aminophenyl: COC(=O)CC(=O)OC(=O)Cc1ccc(N)cc1 | COC(=O)CC(=O)OC(=O)[CH]c1ccc(N)cc1 + [H] | 3.558
methylthio: COC(=O)CC(=O)OC(=O)CSC | COC(=O)CC(=O)OC(=O)[CH]SC + [H] | 3.642
methoxy: COCC(=O)OC(=O)CC(=O)OC | CO[CH]C(=O)OC(=O)CC(=O)OC + [H] | 3.752
formyl: COC(=O)CC(=O)OC(=O)CC=O | COC(=O)CC(=O)OC(=O)[CH]C=O + [H] | 3.948
ethyl: CCCC(=O)OC(=O)CC(=O)OC | CC[CH]C(=O)OC(=O)CC(=O)OC + [H] | 4.076
H: COC(=O)CC(=O)OC(C)=O | [CH2]C(=O)OC(=O)CC(=O)OC + [H] | 4.290

**Deprotonation enthalpy**

substituent: molecule | product | deprotonation enthalpy (eV)
methylsulfonyl: CS(=O)(=O)C1CN1 | CS(=O)(=O)C1C[N-]1 | 15.754
4-nitrophenyl: O=[N+]([O-])c1ccc(C2CN2)cc1 | O=[N+]([O-])c1ccc(C2C[N-]2)cc1 | 15.910
cyano: N#CC1CN1 | N#CC1C[N-]1 | 15.971
acetyl: CC(=O)C1CN1 | CC(=O)C1C[N-]1 | 16.238
cyanomethyl: N#CCC1CN1 | N#CCC1C[N-]1 | 16.248
dimethylphosphino: CP(C)C1CN1 | CP(C)C1C[N-]1 | 16.439
4-methoxyphenyl: COc1ccc(C2CN2)cc1 | COc1ccc(C2C[N-]2)cc1 | 16.486
methoxy: COC1CN1 | COC1C[N-]1 | 16.520
fluoromethyl: FCC1CN1 | FCC1C[N-]1 | 16.526
aminomethyl: NCC1CN1 | NCC1C[N-]1 | 16.676
dimethylamino: CN(C)C1CN1 | CN(C)C1C[N-]1 | 16.683
cyclopropyl: C1CC1C1CN1 | C1CC1C1C[N-]1 | 16.742

**Hydration of the carbonyl group with O**

substituent: molecule | product | reaction enthalpy (eV)
chloromethyl: O=C(CC(O)CCl)C[N+](=O)[O-] | O=[N+]([O-])CC(O)(O)CC(O)CCl | -0.497
H: O=C(CCO)C[N+](=O)[O-] | O=[N+]([O-])CC(O)(O)CCO | -0.446
methyl: CC(O)CC(=O)C[N+](=O)[O-] | CC(O)CC(O)(O)C[N+](=O)[O-] | -0.413
hydroxymethyl: O=C(CC(O)CO)C[N+](=O)[O-] | O=[N+]([O-])CC(O)(O)CC(O)CO | -0.401
4-chlorophenyl: O=C(CC(O)c1ccc(Cl)cc1)C[N+](=O)[O-] | O=[N+]([O-])CC(O)(O)CC(O)c1ccc(Cl)cc1 | -0.397
methylsulfonyl: CS(=O)(=O)C(O)CC(=O)C[N+](=O)[O-] | CS(=O)(=O)C(O)CC(O)(O)C[N+](=O)[O-] | -0.340